**Calculated isomers of C7H7N3O3 (isolated molecules, 298.15 K, from a machine-learned potential, ±0.2 kcal/mol)**

isomer,relative enthalpy (kcal/mol)
CCOc1coc(/C(C#N)=N\O)n1,0.0
CCOc1coc(/C(C#N)=N/O)n1,1.1